## Bonds broken and formed, calculated (gas phase, 298.15 K, bond dissociation enthalpies in kcal/mol, ±0.5 kcal/mol)

COc1ccc(CC(OC)OC)cc1 + chloromethane (CCl) → methane (C) + COc1ccc(CC(OC)OC)cc1Cl; broken H-C in COc1ccc(CC(OC)OC)cc1 112.4, C-Cl in chloromethane (CCl) 83.6; formed H-C in methane (C) 104.7, C-Cl in COc1ccc(CC(OC)OC)cc1Cl 94.6; ΔH 196.0 - 199.3 = -3.3 kcal/mol

isopropenylacetylene (C#CC(=C)C) + hydrogen ([H][H]) → methane (C) + vinylacetylene (C#CC=C); broken C-C in isopropenylacetylene (C#CC(=C)C) 92.4, H-H in hydrogen ([H][H]) 104.1; formed C-H in methane (C) 104.7, C-H in vinylacetylene (C#CC=C) 101.1; ΔH 196.5 - 205.8 = -9.3 kcal/mol